Deprotonation enthalpies, calculated (gas phase, 298.15 K, from a machine-learned potential, ±0.5 kcal/mol):

C[Si](C)(C)NC(=S)Nc1ccc(N)cc1

ion formed,atom,deprotonation enthalpy (kcal/mol)
C[Si](C)(C)NC(=S)[N-]c1ccc(N)cc1,N,339.4
C[Si](C)(C)[N-]C(=S)Nc1ccc(N)cc1,N,341.5
C[Si](C)(C)NC(=S)Nc1ccc([NH-])cc1,N,352.1

COCC(O)(O)P(C)C

ion formed,atom,deprotonation enthalpy (kcal/mol)
COCC([O-])(O)P(C)C,O,352.5

CS(=O)(=O)C1CC(=O)N(Br)C1

ion formed,atom,deprotonation enthalpy (kcal/mol)
CS(=O)(=O)C1[CH-]C(=O)N(Br)C1,C,342.8
CS(=O)(=O)[C-]1CC(=O)N(Br)C1,C,351.8
[CH2-]S(=O)(=O)C1CC(=O)N(Br)C1,C,352.3

N#Cc1ccc(O)cn1

ion formed,atom,deprotonation enthalpy (kcal/mol)
N#Cc1ccc([O-])cn1,O,326.4

Cc1nccc(S(C)(=O)=O)n1

ion formed,atom,deprotonation enthalpy (kcal/mol)
[CH2-]S(=O)(=O)c1ccnc(C)n1,C,357.6

OCc1ccnc(C(F)(F)F)c1

ion formed,atom,deprotonation enthalpy (kcal/mol)
[O-]Cc1ccnc(C(F)(F)F)c1,O,356.2

CSN1CCN(N)CC1

ion formed,atom,deprotonation enthalpy (kcal/mol)
CSN1CCN([NH-])CC1,N,386.3